# Enthalpies of homolysis, calculated (gas phase, 298.15 K, ±0.02 eV)

## CN(C)COC(=N)CS

| bond | radicals formed | enthalpy of homolysis (eV) |
| --- | --- | --- |
| C-S | [CH2]C(=N)OCN(C)C + [SH] (sulfanyl radical) | 2.980 |
| C-O | [CH2]N(C)C + N=C([O])CS | 3.335 |
| C-N | [CH3] (methyl radical) + C[N]COC(=N)CS | 3.540 |
| C-N | C[N]C + [CH2]OC(=N)CS | 3.622 |
| C-C | CN(C)CO[C]=N + [CH2]S | 3.745 |
| S-H | CN(C)COC(=N)C[S] + [H] (hydrogen atom) | 3.780 |
| C-H | CN(C)COC(=N)[CH]S + [H] (hydrogen atom) | 3.857 |
| C-H | [CH2]N(C)COC(=N)CS + [H] (hydrogen atom) | 4.060 |
| C-H | CN(C)[CH]OC(=N)CS + [H] (hydrogen atom) | 4.288 |
| C-O | CN(C)C[O] + N=[C]CS | 4.307 |
| N-H | CN(C)COC(=[N])CS + [H] (hydrogen atom) | 4.364 |

## CN(C)COC(=N)C[N+](=O)[O-]

| bond | radicals formed | enthalpy of homolysis (eV) |
| --- | --- | --- |
| C-N | [CH2]C(=N)OCN(C)C + O=[N+][O-] | 2.243 |
| C-O | [CH2]N(C)C + N=C([O])C[N+](=O)[O-] | 3.393 |
| C-N | [CH3] (methyl radical) + C[N]COC(=N)C[N+](=O)[O-] | 3.555 |
| C-N | C[N]C + [CH2]OC(=N)C[N+](=O)[O-] | 3.657 |
| C-C | CN(C)CO[C]=N + [CH2][N+](=O)[O-] | 3.878 |
| C-H | CN(C)COC(=N)[CH][N+](=O)[O-] + [H] (hydrogen atom) | 4.074 |
| C-H | [CH2]N(C)COC(=N)C[N+](=O)[O-] + [H] (hydrogen atom) | 4.155 |
| C-H | CN(C)[CH]OC(=N)C[N+](=O)[O-] + [H] (hydrogen atom) | 4.189 |
| C-O | CN(C)C[O] + N=[C]C[N+](=O)[O-] | 4.290 |
| N-H | CN(C)COC(=[N])C[N+](=O)[O-] + [H] (hydrogen atom) | 4.295 |

## COC(=N)CB(O)O

| bond | radicals formed | enthalpy of homolysis (eV) |
| --- | --- | --- |
| C-O | [CH3] (methyl radical) + N=C([O])CB(O)O | 3.351 |
| C-H | COC(=N)[CH]B(O)O + [H] (hydrogen atom) | 3.963 |
| C-C | CO[C]=N + [CH2]B(O)O | 4.060 |
| C-O | C[O] (methoxy radical) + N=[C]CB(O)O | 4.187 |
| N-H | COC(=[N])CB(O)O + [H] (hydrogen atom) | 4.263 |
| C-H | [CH2]OC(=N)CB(O)O + [H] (hydrogen atom) | 4.309 |
| C-B | [CH2]C(=N)OC + O[B]O | 4.385 |
| O-H | COC(=N)CB([O])O + [H] (hydrogen atom) | 5.024 |
| B-O | COC(=N)C[B]O + [OH] (hydroxyl radical) | 6.532 |

## COC(=N)CBr

| bond | radicals formed | enthalpy of homolysis (eV) |
| --- | --- | --- |
| C-Br | [CH2]C(=N)OC + [Br] (bromine atom) | 2.734 |
| C-O | [CH3] (methyl radical) + N=C([O])CBr | 3.513 |
| C-C | CO[C]=N + [CH2]Br | 4.015 |
| C-H | COC(=N)[CH]Br + [H] (hydrogen atom) | 4.027 |
| C-H | [CH2]OC(=N)CBr + [H] (hydrogen atom) | 4.316 |
| C-O | C[O] (methoxy radical) + N=[C]CBr | 4.338 |
| N-H | COC(=[N])CBr + [H] (hydrogen atom) | 4.343 |

## COC(=N)CC(=O)O

| bond | radicals formed | enthalpy of homolysis (eV) |
| --- | --- | --- |
| C-O | [CH3] (methyl radical) + N=C([O])CC(=O)O | 3.446 |
| C-C | [CH2]C(=N)OC + O=[C]O | 3.710 |
| C-C | CO[C]=N + [CH2]C(=O)O | 3.881 |
| C-H | COC(=N)[CH]C(=O)O + [H] (hydrogen atom) | 3.928 |
| C-H | [CH2]OC(=N)CC(=O)O + [H] (hydrogen atom) | 4.303 |
| C-O | C[O] (methoxy radical) + N=[C]CC(=O)O | 4.305 |
| N-H | COC(=[N])CC(=O)O + [H] (hydrogen atom) | 4.335 |
| C-O | COC(=N)C[C]=O + [OH] (hydroxyl radical) | 4.765 |
| O-H | COC(=N)CC([O])=O + [H] (hydrogen atom) | 4.818 |

## COC(=N)CC(C)=O

| bond | radicals formed | enthalpy of homolysis (eV) |
| --- | --- | --- |
| C-C | [CH2]C(=N)OC + C[C]=O (acetyl radical) | 3.313 |
| C-O | [CH3] (methyl radical) + CC(=O)CC(=N)[O] | 3.405 |
| C-C | COC(=N)C[C]=O + [CH3] (methyl radical) | 3.693 |
| C-C | CO[C]=N + [CH2]C(C)=O | 3.802 |
| C-H | COC(=N)[CH]C(C)=O + [H] (hydrogen atom) | 3.850 |
| C-H | [CH2]C(=O)CC(=N)OC + [H] (hydrogen atom) | 4.182 |
| C-O | C[O] (methoxy radical) + CC(=O)C[C]=N | 4.248 |
| N-H | COC(=[N])CC(C)=O + [H] (hydrogen atom) | 4.276 |
| C-H | [CH2]OC(=N)CC(C)=O + [H] (hydrogen atom) | 4.297 |